Reaction enthalpies from bond strengths (computed, gas phase, 298.15 K, bond dissociation enthalpies in kJ/mol, ±2 kJ/mol)

OCCC=CCS + Cl (hydrogen chloride) → SCC=CCCCl + O (water); broken C-O in OCCC=CCS 400, Cl-H in Cl (hydrogen chloride) 431; formed C-Cl in SCC=CCCCl 357, O-H in O (water) 496; ΔH 831 - 853 = -22 kJ/mol

COC(O)(CCl)C[N+](=O)[O-] + O (water) → O=[N+]([O-])CC(O)(O)CCl + CO (methanol); broken C-O in COC(O)(CCl)C[N+](=O)[O-] 366, O-H in O (water) 496; formed C-O in O=[N+]([O-])CC(O)(O)CCl 406, O-H in CO (methanol) 438; ΔH 862 - 844 = 18 kJ/mol